## Tautomers (calculated, isolated molecules, 298.15 K, machine-learned potential, ±0.6 kcal/mol)

tautomer A,tautomer B,ΔH (A to B) (kcal/mol),ΔG (A to B) (kcal/mol),B at equilibrium (%)
N#Cc1c[nH]c2cc(C(=O)O)ccc12,N#CC1=C2C=CC(C(=O)O)C=C2N=C1,37.2,36.9,<1
N#Cc1c[nH]c2cc(C(=O)O)ccc12,N#CC1=c2ccc(=C(O)O)cc2N=C1,40.6,40.5,<1
N#Cc1c[nH]c2cc(C(=O)O)ccc12,N#CC1C=Nc2cc(C(=O)O)ccc21,18.0,17.8,<1
CC(=O)OC1CC(CN)OC1=O,C=C(O)OC1=C(O)OC(CN)C1,53.9,53.4,<1
CC(=O)OC1CC(CN)OC1=O,CC(=O)OC1=C(O)OC(CN)C1,24.8,24.3,<1
CC(=O)OC1CC(CN)OC1=O,C=C(O)OC1CC(CN)OC1=O,24.1,25.0,<1